## Acidities (calculated, isolated molecules, 298.15 K, machine-learned potential, ±0.02 eV)

### CC(=O)NC1CCC(NC(C)=O)C1

{"ion_formed": "CC(=O)[N-]C1CCC(NC(C)=O)C1", "atom": "N", "deprotonation_enthalpy_ev": 15.040}
{"ion_formed": "[CH2-]C(=O)NC1CCC(NC(C)=O)C1", "atom": "C", "deprotonation_enthalpy_ev": 15.908}

### CC(=O)OC1CCC(C(C)=O)C1

{"ion_formed": "[CH2-]C(=O)C1CCC(OC(C)=O)C1", "atom": "C", "deprotonation_enthalpy_ev": 15.681}
{"ion_formed": "CC(=O)OC1CC[C-](C(C)=O)C1", "atom": "C", "deprotonation_enthalpy_ev": 15.821}
{"ion_formed": "[CH2-]C(=O)OC1CCC(C(C)=O)C1", "atom": "C", "deprotonation_enthalpy_ev": 15.847}

### CC(=O)OC1CCC(C(N)=O)C1

{"ion_formed": "CC(=O)OC1CCC(C([NH-])=O)C1", "atom": "N", "deprotonation_enthalpy_ev": 15.432}
{"ion_formed": "[CH2-]C(=O)OC1CCC(C(N)=O)C1", "atom": "C", "deprotonation_enthalpy_ev": 15.588}
{"ion_formed": "CC(=O)OC1CC[C-](C(N)=O)C1", "atom": "C", "deprotonation_enthalpy_ev": 16.068}

### CC(=O)OC1CCC(CO)C1

{"ion_formed": "CC(=O)OC1CCC(C[O-])C1", "atom": "O", "deprotonation_enthalpy_ev": 15.951}
{"ion_formed": "[CH2-]C(=O)OC1CCC(CO)C1", "atom": "C", "deprotonation_enthalpy_ev": 15.988}

### CC(=O)OC1CCC(Cc2ccccc2)C1

{"ion_formed": "[CH2-]C(=O)OC1CCC(Cc2ccccc2)C1", "atom": "C", "deprotonation_enthalpy_ev": 15.963}

### CC(=O)OC1CCC(F)C1

{"ion_formed": "[CH2-]C(=O)OC1CCC(F)C1", "atom": "C", "deprotonation_enthalpy_ev": 15.952}